**Computed reaction thermochemistry (isolated molecules, 298.15 K, ±3 kJ/mol)**

reaction: type, ΔH (kJ/mol)
O=[N+]([O-])C=C(S)C1CC1 + BrBr ⇌ O=[N+]([O-])C(Br)C(S)(Br)C1CC1: addition of bromine to the C=C bond, -64.9
O=[N+]([O-])C=C(S)C1CC1 + Cl ⇌ O=[N+]([O-])C(Cl)C(S)C1CC1: addition of hydrogen chloride to the C=C bond, -29.6
O=[N+]([O-])C=C(S)C1CC1 + Cl ⇌ O=[N+]([O-])CC(S)(Cl)C1CC1: addition of hydrogen chloride to the C=C bond, -38.5
O=[N+]([O-])C=C(S)C1CC1 + [H][H] ⇌ CCCC(S)=C[N+](=O)[O-]: opening of the three-membered ring with hydrogen, -153.2
O=C(CS)Cc1ccccc1 + CO ⇌ COC(O)(CS)Cc1ccccc1: addition of methanol to the carbonyl group, -51.0
O=C(CS)Cc1ccccc1 + C#N ⇌ N#CC(O)(CS)Cc1ccccc1: addition of hydrogen cyanide to the carbonyl group, -56.9
O=C(CS)Cc1ccccc1 + ClCl ⇌ O=C(CS)Cc1ccccc1Cl + Cl: chlorination of the aromatic ring, -125.6
O=C(CS)Cc1ccccc1 + O[N+](=O)[O-] ⇌ O=C(CS)Cc1ccccc1[N+](=O)[O-] + O: nitration of the aromatic ring with nitric acid, -120.7
CC(C)(C)CCCCCC(N)=O + ClCl ⇌ CC(C)(C)CCCCC(Cl)C(N)=O + Cl: chlorination of a saturated carbon, -124.2
CC(C)(C)CCCCCC(N)=O + O ⇌ CC(C)(C)CCCCCC(=O)O + N: hydrolysis of the C(=O)-N bond, 1.7
CC(C)(C)CCCCCC(N)=O + C ⇌ CC(N)=O + CCCCCC(C)(C)C: exchange of groups with methane, 13.1
CC(C)(C)CCCCCC(N)=O + ClCl ⇌ CC(C)(C)CCCC(Cl)CC(N)=O + Cl: chlorination of a saturated carbon, -132.4
C#CC1(C(=C)P(C)C)CC1C(Cc1nnno1)[Si](C)(C)C + O ⇌ C#CC1(C(C)(O)P(C)C)CC1C(Cc1nnno1)[Si](C)(C)C: addition of water to the C=C bond, -47.7
C#CC1(C(=C)P(C)C)CC1C(Cc1nnno1)[Si](C)(C)C + C ⇌ C#CC1(C)CC1C(Cc1nnno1)[Si](C)(C)C + C=CP(C)C: exchange of groups with methane, 32.9
C#CC1(C(=C)P(C)C)CC1C(Cc1nnno1)[Si](C)(C)C + O ⇌ C#CC1(C(CO)P(C)C)CC1C(Cc1nnno1)[Si](C)(C)C: addition of water to the C=C bond, -23.2
C#CC1(C(=C)P(C)C)CC1C(Cc1nnno1)[Si](C)(C)C + Cl ⇌ C#CC1(C(C)(Cl)P(C)C)CC1C(Cc1nnno1)[Si](C)(C)C: addition of hydrogen chloride to the C=C bond, -58.6